Distorted molecules: calculated positions (Å) and forces (eV/Å, ±0.009); atoms in the order of the SMILES, hydrogens last

CC(C)(C)NC(=S)NOc1ccccc1

Energy above the relaxed shape: 0.500 eV

C1: at (2.981, -0.986, 1.709); force (-1.189, 0.175, 0.505)
C2: at (1.629, -1.286, 1.087); force (0.698, -1.572, -1.895)
C3: at (0.823, -2.326, 1.846); force (0.487, 1.197, 1.010)
C4: at (1.886, -1.875, -0.366); force (0.797, 0.283, 1.514)
N5: at (0.857, -0.090, 0.857); force (-0.591, 1.239, -2.390)
C6: at (0.351, 0.755, 1.726); force (-0.493, 0.836, 1.198)
S7: at (0.474, 0.727, 3.392); force (-0.033, 0.034, -0.213)
N8: at (-0.456, 1.786, 1.193); force (0.167, -1.934, -0.850)
O9: at (-0.223, 2.039, -0.176); force (0.293, 0.376, 0.093)
C10: at (-1.285, 1.709, -1.008); force (1.175, 0.454, 0.500)
C11: at (-2.361, 1.014, -0.589); force (-2.247, -1.775, 0.628)
C12: at (-3.358, 0.622, -1.521); force (2.161, 1.923, 0.057)
C13: at (-3.210, 1.063, -2.841); force (-1.551, -1.230, -0.154)
C14: at (-2.107, 1.749, -3.262); force (1.537, 0.827, 1.279)
C15: at (-1.125, 2.088, -2.308); force (0.577, 0.710, -2.003)
H16: at (2.806, -0.577, 2.679); force (0.048, 0.302, 0.778)
H17: at (3.575, -1.855, 1.817); force (0.469, -1.040, -0.002)
H18: at (3.524, -0.271, 1.153); force (0.524, 0.788, -0.792)
H19: at (-0.083, -2.532, 1.338); force (-0.899, -0.246, -0.432)
H20: at (1.383, -3.212, 1.987); force (0.666, -1.013, -0.242)
H21: at (0.622, -1.980, 2.856); force (-0.294, 0.196, -0.007)
H22: at (2.431, -1.143, -0.956); force (0.190, 0.055, -0.075)
H23: at (2.506, -2.789, -0.265); force (-0.501, 0.532, -0.179)
H24: at (0.963, -2.076, -0.865); force (-0.628, -0.344, -0.240)
H25: at (0.732, 0.247, -0.138); force (0.316, -0.771, 1.593)
H26: at (-0.393, 2.623, 1.707); force (0.188, 1.086, 0.613)
H27: at (-2.450, 0.717, 0.460); force (0.054, 0.179, -0.462)
H28: at (-4.209, 0.129, -1.162); force (-1.001, -0.717, 0.165)
H29: at (-3.979, 0.814, -3.565); force (0.048, 0.013, 0.103)
H30: at (-1.954, 2.095, -4.261); force (-0.203, -0.050, -0.450)
H31: at (-0.224, 2.661, -2.617); force (-0.767, -0.514, 0.351)

C=C(C)C[C@@H](Cl)CC=O

Energy above the relaxed shape: 4.326 eV

C1: at (0.326, 2.079, 0.746); force (-7.436, -3.443, -8.223)
C2: at (0.222, 1.031, -0.398); force (-6.437, 11.344, 4.114)
C3: at (-0.927, 1.288, -1.383); force (-2.313, 1.806, 3.360)
C4: at (1.076, 0.082, -0.676); force (8.987, -7.145, 0.147)
C5: at (0.601, -1.363, -0.330); force (0.103, 0.604, 1.999)
Cl6: at (1.882, -2.523, -0.627); force (0.627, -0.347, -0.457)
C7: at (0.212, -1.548, 1.171); force (-6.213, -0.454, -5.072)
C8: at (-1.230, -0.970, 1.462); force (5.647, 0.286, 3.753)
O9: at (-2.020, -0.898, 0.644); force (-4.841, 0.056, -4.608)
H10: at (1.173, 1.940, 1.135); force (6.282, -0.112, 4.168)
H11: at (-0.531, 2.823, 0.852); force (1.825, -1.124, 0.103)
H12: at (-1.565, 2.367, -1.075); force (1.770, -3.448, -0.965)
H13: at (-0.646, 1.342, -2.369); force (1.289, 0.690, -2.259)
H14: at (-1.592, 0.419, -1.428); force (-0.410, 0.284, 0.558)
H15: at (2.111, 0.103, 0.001); force (-2.322, 0.422, -1.509)
H16: at (1.485, -0.035, -1.724); force (-0.703, 0.600, 0.797)
H17: at (-0.200, -1.610, -0.945); force (-1.396, -0.601, -1.013)
H18: at (0.039, -2.560, 1.351); force (0.376, -1.880, 0.443)
H19: at (0.887, -1.140, 1.696); force (4.951, 2.749, 4.378)
H20: at (-1.433, -0.565, 2.471); force (0.215, -0.287, 0.285)

Cc1ccc(NC(=O)NCc2ccccc2)cc1

Energy above the relaxed shape: 8.913 eV

C1: at (2.635, -4.267, 1.932); force (0.206, -4.953, 6.479)
C2: at (1.715, -3.427, 1.384); force (-6.705, 4.807, -4.078)
C3: at (1.758, -2.072, 1.418); force (9.051, 0.014, 6.766)
C4: at (1.036, -1.085, 1.117); force (-8.279, 4.345, -6.400)
C5: at (-0.117, -1.502, 0.252); force (1.343, 4.960, 1.100)
N6: at (-0.887, -0.553, -0.395); force (1.113, 4.150, 0.840)
C7: at (-1.823, -0.653, -1.388); force (1.929, 7.425, 5.773)
O8: at (-2.097, -1.644, -1.804); force (-3.309, -9.937, -5.844)
N9: at (-2.489, 0.528, -1.594); force (-3.503, 1.210, -3.324)
C10: at (-2.599, 1.739, -0.774); force (2.373, -0.316, -0.972)
C11: at (-1.245, 2.604, -0.823); force (-5.398, -1.949, 4.102)
C12: at (-0.431, 2.909, -1.832); force (-10.541, -8.145, -5.342)
C13: at (0.625, 3.417, -1.691); force (14.521, 9.921, 1.953)
C14: at (1.085, 4.143, -0.489); force (1.294, -1.236, -2.739)
C15: at (0.321, 3.916, 0.543); force (-3.200, -0.509, 3.638)
C16: at (-0.961, 3.116, 0.362); force (2.742, 2.078, 6.069)
C17: at (-0.329, -2.788, 0.077); force (-4.442, 2.157, -3.392)
C18: at (0.518, -3.550, 0.585); force (7.025, -14.342, 4.184)
H19: at (2.149, -5.340, 2.102); force (0.821, 2.019, -0.180)
H20: at (3.041, -3.954, 3.064); force (-1.034, -0.562, -3.097)
H21: at (3.418, -4.494, 1.335); force (2.827, -0.338, -1.771)
H22: at (2.590, -1.601, 2.081); force (-0.301, -1.179, -0.914)
H23: at (1.166, 0.004, 0.971); force (0.786, -0.781, 1.181)
H24: at (-0.672, 0.466, -0.289); force (0.434, -1.620, 0.641)
H25: at (-3.305, 0.436, -2.350); force (2.725, -0.025, 2.396)
H26: at (-2.920, 1.498, 0.260); force (0.546, 0.357, -0.475)
H27: at (-3.324, 2.366, -1.238); force (-0.801, 0.218, -0.285)
H28: at (-0.621, 2.328, -2.727); force (-0.252, 0.431, -0.578)
H29: at (1.271, 3.699, -2.490); force (0.352, -0.673, -0.989)
H30: at (2.069, 4.656, -0.413); force (-0.984, -0.432, -0.361)
H31: at (0.624, 4.328, 1.548); force (-0.784, -0.625, -1.016)
H32: at (-1.468, 2.912, 1.439); force (0.719, 0.277, -3.063)
H33: at (-1.020, -3.137, -0.631); force (-0.981, -0.371, -0.393)
H34: at (0.405, -4.864, 0.414); force (-0.293, 3.623, 0.089)

CS(=O)(=O)C[C@@](N)(C#N)C1CC1

Energy above the relaxed shape: 0.551 eV

C1: at (0.673, 1.328, 2.692); force (-0.027, -0.010, 0.007)
S2: at (0.385, 2.162, 1.164); force (0.007, 0.011, 0.013)
O3: at (1.654, 2.356, 0.519); force (0.000, 0.003, -0.005)
O4: at (-0.463, 3.284, 1.434); force (-0.002, 0.000, -0.001)
C5: at (-0.586, 1.029, 0.176); force (0.004, 0.013, -0.019)
C6: at (0.170, -0.009, -0.665); force (-0.002, 0.014, 0.005)
N7: at (0.912, 0.670, -1.711); force (0.008, -0.003, -0.001)
C8: at (1.038, -0.834, 0.214); force (0.024, -0.019, 0.031)
N9: at (1.716, -1.486, 0.889); force (-0.015, 0.029, -0.012)
C10: at (-0.862, -0.909, -1.323); force (0.136, -0.059, 0.013)
C11: at (-0.500, -2.288, -1.791); force (3.408, -1.229, 0.848)
C12: at (-1.433, -2.106, -0.624); force (0.119, -0.059, 0.004)
H13: at (-0.281, 1.134, 3.175); force (0.009, 0.004, -0.010)
H14: at (1.233, 0.414, 2.519); force (0.009, -0.001, -0.004)
H15: at (1.258, 2.028, 3.284); force (0.005, 0.004, 0.002)
H16: at (-1.300, 0.550, 0.844); force (-0.010, -0.008, 0.018)
H17: at (-1.125, 1.685, -0.509); force (0.001, -0.006, 0.006)
H18: at (1.609, 1.286, -1.309); force (-0.008, -0.001, -0.003)
H19: at (1.372, -0.009, -2.304); force (-0.007, -0.008, 0.007)
H20: at (-1.528, -0.341, -1.958); force (0.019, 0.001, -0.028)
H21: at (-0.911, -2.619, -2.732); force (0.157, -0.070, 0.007)
H22: at (0.690, -2.727, -1.521); force (-3.811, 1.406, -0.891)
H23: at (-1.042, -2.358, 0.351); force (-0.009, 0.013, 0.023)
H24: at (-2.481, -2.315, -0.768); force (-0.016, -0.024, -0.012)

COC(=O)/C=C\C=C/C(=O)OC

Energy above the relaxed shape: 6.731 eV

C1: at (0.148, 2.896, 4.094); force (6.128, -1.141, -0.167)
O2: at (0.416, 1.506, 3.483); force (1.108, 2.793, 4.792)
C3: at (0.061, 1.406, 2.311); force (-3.342, 2.774, -9.761)
O4: at (-0.532, 2.319, 1.551); force (2.080, -2.814, 4.005)
C5: at (0.519, 0.149, 1.654); force (2.729, 0.268, 10.180)
C6: at (0.373, -0.496, 0.598); force (-5.666, 6.871, -4.393)
C7: at (-0.421, 0.330, -0.416); force (2.033, -3.413, -1.773)
C8: at (-0.474, -0.210, -1.683); force (-2.458, 2.908, -1.294)
C9: at (-0.164, -1.429, -2.333); force (4.192, -5.899, 5.229)
O10: at (0.550, -2.484, -1.605); force (-3.857, 5.638, -4.244)
O11: at (-0.548, -1.664, -3.603); force (-0.020, 4.141, 4.550)
C12: at (-0.120, -2.871, -3.862); force (-0.500, -2.570, -9.755)
H13: at (0.572, 2.814, 5.115); force (-0.114, 0.077, -0.913)
H14: at (0.554, 3.762, 3.499); force (-0.096, -1.438, 0.408)
H15: at (-0.810, 2.945, 4.123); force (-6.160, 0.548, 0.242)
H16: at (1.059, -0.379, 2.539); force (-0.370, 0.479, -1.684)
H17: at (0.762, -1.304, 0.303); force (2.839, -6.321, -1.873)
H18: at (-0.721, 1.353, -0.212); force (-0.122, -0.479, 0.112)
H19: at (-1.026, 0.389, -2.449); force (0.449, 0.008, 0.729)
H20: at (-0.555, -3.713, -3.480); force (-1.197, -1.612, 1.566)
H21: at (0.856, -3.024, -4.235); force (1.459, 0.304, 0.866)
H22: at (-0.594, -2.796, -5.210); force (0.885, -1.121, 3.178)

NCOC(=S)CC1CC1

Energy above the relaxed shape: 0.324 eV

N1: at (-2.908, 1.214, -0.617); force (0.129, 0.464, 0.436)
C2: at (-1.852, 2.132, -0.660); force (0.992, -0.456, -0.419)
O3: at (-0.538, 1.581, -0.133); force (-0.957, 0.796, 0.544)
C4: at (0.124, 0.749, -0.867); force (0.423, -0.955, -1.220)
S5: at (-0.287, 0.229, -2.396); force (0.066, 0.199, 0.575)
C6: at (1.358, 0.239, -0.171); force (-0.761, 2.145, 2.237)
C7: at (0.987, -0.768, 0.908); force (-0.057, 2.184, 0.557)
C8: at (1.948, -1.835, 1.307); force (0.712, 0.558, -2.702)
C9: at (0.687, -2.122, 0.506); force (-0.449, -1.567, 0.731)
H10: at (-3.071, 0.942, 0.348); force (-0.161, -0.295, -0.465)
H11: at (-2.761, 0.439, -1.248); force (-0.008, -0.063, 0.195)
H12: at (-1.990, 2.968, -0.004); force (-0.219, 0.252, 0.296)
H13: at (-1.602, 2.455, -1.668); force (-0.269, -0.079, 0.017)
H14: at (1.880, 1.154, 0.279); force (-0.597, -1.272, -0.448)
H15: at (1.977, -0.186, -0.873); force (1.431, -1.020, -1.574)
H16: at (0.430, -0.323, 1.726); force (-0.131, -0.100, -0.149)
H17: at (2.890, -1.818, 0.730); force (-0.542, -0.259, 0.667)
H18: at (1.969, -2.100, 2.311); force (0.182, -0.524, 1.401)
H19: at (0.750, -2.359, -0.532); force (0.189, -0.180, -0.427)
H20: at (-0.074, -2.672, 1.055); force (0.028, 0.167, -0.255)